## Enthalpies of isomers, calculated (gas phase, 298.15 K)

### C9H15NO2S (±0.2 kcal/mol)

isomer: enthalpy above the lowest of these (kcal/mol)
- CC(=O)[C@]12[C@@H](S)CC[C@H]1OCN2C: 1.2
- CC(=O)[C@@]12[C@@H](CC[C@H]1S)OCN2C: 0.0
- CC(=O)[C@]12[C@H](S)CC[C@@H]1OCN2C: 17.5
- CC(=O)[C@]12[C@@H](CC[C@H]1S)OCN2C: 17.3

### C11H13NO2 (±0.2 kcal/mol)

- COCCC(=O)/C=C\c1ccncc1: 3.7
- COCCC(=O)/C=C/c1ccncc1: 0.0

### C14H24OS (±0.3 kcal/mol)

- C1CC[C@H]2C[C@H]3SCOC[C@H]3CCC[C@@H]2C1: 0.0
- C1CC[C@H]2C[C@H]3SCOC[C@H]3CCC[C@H]2C1: 5.0
- C1CC[C@H]2C[C@H]3SCOC[C@@H]3CCC[C@@H]2C1: 5.3
- C1CC[C@H]2C[C@H]3SCOC[C@@H]3CCC[C@H]2C1: 1.2

### C7H12O2 (±0.19 kcal/mol)

- C[C@H]1CC[C@@H](CO)C1=O: 0.8
- C[C@H]1CC[C@H](CO)C1=O: 0.0

### C12H19FN2O3 (±0.3 kcal/mol)

- N[C@H]1CCC[C@H]2[C@@H]1[C@H](/C=N\O)CC[C@]2(F)C(=O)O: 1.3
- N[C@H]1CCC[C@H]2[C@@H]1[C@@H](/C=N\O)CC[C@@]2(F)C(=O)O: 4.0
- N[C@H]1CCC[C@H]2[C@H]1[C@H](/C=N\O)CC[C@]2(F)C(=O)O: 0.0
- N[C@H]1CCC[C@H]2[C@H]1[C@H](/C=N/O)CC[C@@]2(F)C(=O)O: 0.3

### C5H9F2NO (±0.4 kcal/mol)

- CO/C(C)=N/CC(F)F: 16.4
- C/N=C(\CC(F)F)OC: 19.8
- CN(C)C(=O)CC(F)F: 2.6
- CC(=O)N(C)CC(F)F: 0.0

### C8H14O3S (±0.2 kcal/mol)

- CSC[C@H](C)OC(=O)C[C@H]1CO1: 0.0
- CSC[C@H](C)OC(=O)C[C@@H]1CO1: 0.2

### C11H8F4O (±0.3 kcal/mol)

- O=C(/C=C\F)Cc1ccc(C(F)(F)F)cc1: 0.9
- O=C(/C=C/F)Cc1ccc(C(F)(F)F)cc1: 0.0